## Computed effects of one substituent (gas phase, 298.15 K, ±0.5 kcal/mol)

### Bond dissociation enthalpy

{"substituent": "acetoxy", "molecule": "CC(=O)OCC(=O)C(=O)CN", "product": "CC(=O)OCC(=O)[C]=O + [CH2]N", "bond_dissociation_enthalpy_kcal_per_mol": 78.0}
{"substituent": "4-methylphenyl", "molecule": "Cc1ccc(CC(=O)C(=O)CN)cc1", "product": "Cc1ccc(CC(=O)[C]=O)cc1 + [CH2]N", "bond_dissociation_enthalpy_kcal_per_mol": 76.6}
{"substituent": "acetyl", "molecule": "CC(=O)CC(=O)C(=O)CN", "product": "CC(=O)CC(=O)[C]=O + [CH2]N", "bond_dissociation_enthalpy_kcal_per_mol": 76.6}
{"substituent": "H", "molecule": "CC(=O)C(=O)CN", "product": "CC(=O)[C]=O + [CH2]N", "bond_dissociation_enthalpy_kcal_per_mol": 76.9}
{"substituent": "chloromethyl", "molecule": "NCC(=O)C(=O)CCCl", "product": "[CH2]N + O=[C]C(=O)CCCl", "bond_dissociation_enthalpy_kcal_per_mol": 77.4}
{"substituent": "methylthio", "molecule": "CSCC(=O)C(=O)CN", "product": "CSCC(=O)[C]=O + [CH2]N", "bond_dissociation_enthalpy_kcal_per_mol": 76.9}
{"substituent": "cyclobutyl", "molecule": "NCC(=O)C(=O)CC1CCC1", "product": "[CH2]N + O=[C]C(=O)CC1CCC1", "bond_dissociation_enthalpy_kcal_per_mol": 76.7}

{"substituent": "acetamido", "molecule": "CC(=O)Nc1ccc(S(C)(=O)=O)cc1", "product": "CC(=O)Nc1[c]cc(S(C)(=O)=O)cc1 + [H]", "bond_dissociation_enthalpy_kcal_per_mol": 113.4}
{"substituent": "amino", "molecule": "CS(=O)(=O)c1ccc(N)cc1", "product": "CS(=O)(=O)c1c[c]c(N)cc1 + [H]", "bond_dissociation_enthalpy_kcal_per_mol": 113.7}
{"substituent": "ethyl", "molecule": "CCc1ccc(S(C)(=O)=O)cc1", "product": "CCc1[c]cc(S(C)(=O)=O)cc1 + [H]", "bond_dissociation_enthalpy_kcal_per_mol": 113.0}
{"substituent": "methylsulfonyl", "molecule": "CS(=O)(=O)c1ccc(S(C)(=O)=O)cc1", "product": "CS(=O)(=O)c1[c]cc(S(C)(=O)=O)cc1 + [H]", "bond_dissociation_enthalpy_kcal_per_mol": 114.8}
{"substituent": "methylthio", "molecule": "CSc1ccc(S(C)(=O)=O)cc1", "product": "CSc1[c]cc(S(C)(=O)=O)cc1 + [H]", "bond_dissociation_enthalpy_kcal_per_mol": 112.6}
{"substituent": "dimethoxyphosphoryl", "molecule": "COP(=O)(OC)c1ccc(S(C)(=O)=O)cc1", "product": "COP(=O)(OC)c1[c]cc(S(C)(=O)=O)cc1 + [H]", "bond_dissociation_enthalpy_kcal_per_mol": 113.7}
{"substituent": "nitro", "molecule": "CS(=O)(=O)c1ccc([N+](=O)[O-])cc1", "product": "CS(=O)(=O)c1c[c]c([N+](=O)[O-])cc1 + [H]", "bond_dissociation_enthalpy_kcal_per_mol": 116.0}
{"substituent": "tert-butyl", "molecule": "CC(C)(C)c1ccc(S(C)(=O)=O)cc1", "product": "CC(C)(C)c1[c]cc(S(C)(=O)=O)cc1 + [H]", "bond_dissociation_enthalpy_kcal_per_mol": 111.8}
{"substituent": "mercapto", "molecule": "CS(=O)(=O)c1ccc(S)cc1", "product": "CS(=O)(=O)c1c[c]c(S)cc1 + [H]", "bond_dissociation_enthalpy_kcal_per_mol": 113.3}
{"substituent": "dimethylamino", "molecule": "CN(C)c1ccc(S(C)(=O)=O)cc1", "product": "CN(C)c1[c]cc(S(C)(=O)=O)cc1 + [H]", "bond_dissociation_enthalpy_kcal_per_mol": 111.7}
{"substituent": "dimethoxyphosphoryloxy", "molecule": "COP(=O)(OC)Oc1ccc(S(C)(=O)=O)cc1", "product": "COP(=O)(OC)Oc1[c]cc(S(C)(=O)=O)cc1 + [H]", "bond_dissociation_enthalpy_kcal_per_mol": 115.2}
{"substituent": "acetoxy", "molecule": "CC(=O)Oc1ccc(S(C)(=O)=O)cc1", "product": "CC(=O)Oc1[c]cc(S(C)(=O)=O)cc1 + [H]", "bond_dissociation_enthalpy_kcal_per_mol": 114.0}
{"substituent": "methoxy", "molecule": "COc1ccc(S(C)(=O)=O)cc1", "product": "COc1[c]cc(S(C)(=O)=O)cc1 + [H]", "bond_dissociation_enthalpy_kcal_per_mol": 113.0}
{"substituent": "chloro", "molecule": "CS(=O)(=O)c1ccc(Cl)cc1", "product": "CS(=O)(=O)c1c[c]c(Cl)cc1 + [H]", "bond_dissociation_enthalpy_kcal_per_mol": 115.0}
{"substituent": "carbamoyl", "molecule": "CS(=O)(=O)c1ccc(C(N)=O)cc1", "product": "CS(=O)(=O)c1c[c]c(C(N)=O)cc1 + [H]", "bond_dissociation_enthalpy_kcal_per_mol": 111.4}
{"substituent": "propynyl", "molecule": "CC#Cc1ccc(S(C)(=O)=O)cc1", "product": "CC#Cc1[c]cc(S(C)(=O)=O)cc1 + [H]", "bond_dissociation_enthalpy_kcal_per_mol": 114.3}
{"substituent": "trifluoromethyl", "molecule": "CS(=O)(=O)c1ccc(C(F)(F)F)cc1", "product": "CS(=O)(=O)c1c[c]c(C(F)(F)F)cc1 + [H]", "bond_dissociation_enthalpy_kcal_per_mol": 114.7}
{"substituent": "nitroamino", "molecule": "CS(=O)(=O)c1ccc(N[N+](=O)[O-])cc1", "product": "CS(=O)(=O)c1c[c]c(N[N+](=O)[O-])cc1 + [H]", "bond_dissociation_enthalpy_kcal_per_mol": 114.2}
{"substituent": "4-pyridyl", "molecule": "CS(=O)(=O)c1ccc(-c2ccncc2)cc1", "product": "CS(=O)(=O)c1c[c]c(-c2ccncc2)cc1 + [H]", "bond_dissociation_enthalpy_kcal_per_mol": 113.1}

### Deprotonation enthalpy

{"substituent": "carboxy", "molecule": "COCC(=O)N(C)CC(=O)O", "product": "COCC(=O)N(C)[CH-]C(=O)O", "deprotonation_enthalpy_kcal_per_mol": 356.1}
{"substituent": "methylsulfonyl", "molecule": "COCC(=O)N(C)CS(C)(=O)=O", "product": "COCC(=O)N(C)[CH-]S(C)(=O)=O", "deprotonation_enthalpy_kcal_per_mol": 360.3}
{"substituent": "formyl", "molecule": "COCC(=O)N(C)CC=O", "product": "COCC(=O)N(C)[CH-]C=O", "deprotonation_enthalpy_kcal_per_mol": 346.1}
{"substituent": "cyano", "molecule": "COCC(=O)N(C)CC#N", "product": "COCC(=O)N(C)[CH-]C#N", "deprotonation_enthalpy_kcal_per_mol": 355.0}
{"substituent": "methoxycarbonyl", "molecule": "COCC(=O)N(C)CC(=O)OC", "product": "COCC(=O)N(C)[CH-]C(=O)OC", "deprotonation_enthalpy_kcal_per_mol": 354.9}
{"substituent": "carbamoyl", "molecule": "COCC(=O)N(C)CC(N)=O", "product": "COCC(=O)N(C)[CH-]C(N)=O", "deprotonation_enthalpy_kcal_per_mol": 360.1}
{"substituent": "nitro", "molecule": "COCC(=O)N(C)C[N+](=O)[O-]", "product": "COCC(=O)N(C)[CH-][N+](=O)[O-]", "deprotonation_enthalpy_kcal_per_mol": 343.0}
{"substituent": "acetyl", "molecule": "COCC(=O)N(C)CC(C)=O", "product": "COCC(=O)N(C)[CH-]C(C)=O", "deprotonation_enthalpy_kcal_per_mol": 353.4}